Conformers, computed (isolated molecules, atoms numbered as in the SMILES, hydrogens last, ±0.4 kJ/mol):

**CC(=O)N(c1cn[nH]c1)c1cc(C)cc2ccccc12**

conformer: shape | energy above the lowest (kJ/mol)
1: C1-C2-N4-C5 178°; C2-N4-C5-C6 -179°; C2-N4-C10-C11 -91° | 0.00
2: C1-C2-N4-C5 178°; C2-N4-C5-C6 3°; C2-N4-C10-C11 -89° | 6.40

**CC(=O)N(c1cnnc(N)c1)[C@@H](S)C[C@@H](CN)CO**

1: C1-C2-N4-C5 9°; C2-N4-C5-C6 54°; N8-C9-N10-H24 -154°; C2-N4-C12-S13 94°; N4-C12-S13-H28 -162° | 0.00
2: C1-C2-N4-C5 -13°; C2-N4-C5-C6 -87°; N8-C9-N10-H24 -151°; C2-N4-C12-S13 77°; N4-C12-S13-H28 -65°; hydrogen bond O19-H···N17 2.03 Å | 0.56
3: C1-C2-N4-C5 -14°; C2-N4-C5-C6 107°; N8-C9-N10-H24 154°; C2-N4-C12-S13 90°; N4-C12-S13-H28 86° | 1.60
4: C1-C2-N4-C5 -13°; C2-N4-C5-C6 91°; N8-C9-N10-H24 154°; C2-N4-C12-S13 77°; N4-C12-S13-H28 -67° | 2.38
5: C1-C2-N4-C5 179°; C2-N4-C5-C6 57°; N8-C9-N10-H24 16°; C2-N4-C12-S13 89°; N4-C12-S13-H28 -177° | 4.95

**CC(=O)N(c1cnncn1)S(=O)(=O)c1ccccc1NN**

1: C1-C2-N4-C5 -21°; C2-N4-C5-C6 130°; C2-N4-S11-O12 -54°; N4-S11-C14-C15 79°; C18-C19-N20-N21 -31°; hydrogen bond N20-H···O12 1.97 Å | 0.00
2: C1-C2-N4-C5 -43°; C2-N4-C5-C6 147°; C2-N4-S11-O12 -173°; N4-S11-C14-C15 -100°; C18-C19-N20-N21 -11°; hydrogen bond N20-H···O12 1.98 Å | 5.17
3: C1-C2-N4-C5 19°; C2-N4-C5-C6 -130°; C2-N4-S11-O12 -175°; N4-S11-C14-C15 -75°; C18-C19-N20-N21 21°; hydrogen bond N20-H···O13 1.99 Å | 6.38
4: C1-C2-N4-C5 171°; C2-N4-C5-C6 81°; C2-N4-S11-O12 -41°; N4-S11-C14-C15 81°; C18-C19-N20-N21 14°; hydrogen bond N20-H···O13 1.94 Å | 14.68

**CC(=O)N(c1nc(C)c[nH]1)[C@@H](C)C(C)(C)COC(F)(F)F**

1: C1-C2-N4-C5 179°; C2-N4-C5-N6 177°; C2-N4-C11-C12 118°; N4-C11-C13-C14 -104°; C11-C13-C16-O17 -64°; hydrogen bond N10-H···O3 1.88 Å | 0.00
2: C1-C2-N4-C5 -178°; C2-N4-C5-N6 170°; C2-N4-C11-C12 119°; N4-C11-C13-C14 138°; C11-C13-C16-O17 -74°; hydrogen bond N10-H···O3 1.90 Å | 4.42
3: C1-C2-N4-C5 172°; C2-N4-C5-N6 -171°; C2-N4-C11-C12 120°; N4-C11-C13-C14 170°; C11-C13-C16-O17 -171°; hydrogen bond N10-H···O3 1.89 Å | 4.76
4: C1-C2-N4-C5 -178°; C2-N4-C5-N6 173°; C2-N4-C11-C12 119°; N4-C11-C13-C14 -110°; C11-C13-C16-O17 56°; hydrogen bond N10-H···O3 1.89 Å | 5.79
5: C1-C2-N4-C5 -178°; C2-N4-C5-N6 172°; C2-N4-C11-C12 121°; N4-C11-C13-C14 18°; C11-C13-C16-O17 176°; hydrogen bond N10-H···O3 1.89 Å | 9.97

**CC(=O)N(c1nc2c(o1)CCCCN2)c1ncnn1C(=O)O**

1: C1-C2-N4-C5 -13°; C2-N4-C5-N6 -34°; C2-N4-C15-N16 118°; N18-N19-C20-O21 174°; N19-C20-O22-H36 0°; hydrogen bond O22-H···N18 1.97 Å | 0.00
2: C1-C2-N4-C5 9°; C2-N4-C5-N6 31°; C2-N4-C15-N16 -116°; N18-N19-C20-O21 -175°; N19-C20-O22-H36 0°; hydrogen bond O22-H···N18 1.98 Å | 0.30
3: C1-C2-N4-C5 -175°; C2-N4-C5-N6 -130°; C2-N4-C15-N16 33°; N18-N19-C20-O21 -176°; N19-C20-O22-H36 -1°; hydrogen bond O22-H···N18 1.96 Å | 5.41
4: C1-C2-N4-C5 -15°; C2-N4-C5-N6 164°; C2-N4-C15-N16 -72°; N18-N19-C20-O21 -180°; N19-C20-O22-H36 0°; hydrogen bond O22-H···N18 1.98 Å | 6.87
5: C1-C2-N4-C5 176°; C2-N4-C5-N6 -133°; C2-N4-C15-N16 -110°; N18-N19-C20-O21 172°; N19-C20-O22-H36 1°; hydrogen bond O22-H···N18 1.99 Å | 13.28

**CC(=O)N(c1nc[nH]n1)[C@@H](C)CC(N)=O**

1: C1-C2-N4-C5 8°; C2-N4-C5-N6 107°; C2-N4-C10-C11 160°; N4-C10-C12-C13 142°; C10-C12-C13-N14 -74°; hydrogen bond N14-H···O3 2.16 Å | 0.00
2: C1-C2-N4-C5 -15°; C2-N4-C5-N6 115°; C2-N4-C10-C11 100°; N4-C10-C12-C13 67°; C10-C12-C13-N14 -99°; hydrogen bond N14-H···N6 2.11 Å | 0.08
3: C1-C2-N4-C5 20°; C2-N4-C5-N6 44°; C2-N4-C10-C11 116°; N4-C10-C12-C13 56°; C10-C12-C13-N14 29°; hydrogen bond N14-H···O3 2.12 Å | 0.47
4: C1-C2-N4-C5 6°; C2-N4-C5-N6 -71°; C2-N4-C10-C11 159°; N4-C10-C12-C13 143°; C10-C12-C13-N14 -75°; hydrogen bond N14-H···O3 2.18 Å | 0.51
5: C1-C2-N4-C5 -3°; C2-N4-C5-N6 128°; C2-N4-C10-C11 -64°; N4-C10-C12-C13 164°; C10-C12-C13-N14 141° | 9.15